Computed bond dissociation enthalpy by substituent (isolated molecules, 298.15 K, ±0.5 kcal/mol):

| substituent | molecule | product | bond dissociation enthalpy (kcal/mol) |
| --- | --- | --- | --- |
| 4-(trifluoromethyl)phenyl | NCC(CCl)c1ccc(C(F)(F)F)cc1 | [NH2] + [CH2]C(CCl)c1ccc(C(F)(F)F)cc1 | 86.3 |
| H | NCCCCl | [NH2] + [CH2]CCCl | 86.4 |
| carboxymethyl | NCC(CCl)CC(=O)O | [NH2] + [CH2]C(CCl)CC(=O)O | 87.4 |
| phenoxy | NCC(CCl)Oc1ccccc1 | [NH2] + [CH2]C(CCl)Oc1ccccc1 | 87.6 |
| hydroxy | NCC(O)CCl | [NH2] + [CH2]C(O)CCl | 87.9 |
| cyano | N#CC(CN)CCl | [CH2]C(C#N)CCl + [NH2] | 88.7 |
| carboxy | NCC(CCl)C(=O)O | [NH2] + [CH2]C(CCl)C(=O)O | 88.8 |

| substituent | molecule | product | bond dissociation enthalpy (kcal/mol) |
| --- | --- | --- | --- |
| H | NCNC(N)=S | NC[N]C(N)=S + [H] | 98.4 |
| isopropyl | CC(C)NC(=S)NCN | CC(C)NC(=S)[N]CN + [H] | 98.9 |
| 2-oxopropyl | CC(=O)CNC(=S)NCN | CC(=O)CNC(=S)[N]CN + [H] | 98.9 |
| carboxymethyl | NCNC(=S)NCC(=O)O | NC[N]C(=S)NCC(=O)O + [H] | 101.6 |
| mercapto | NCNC(=S)NS | NC[N]C(=S)NS + [H] | 101.7 |
| carboxy | NCNC(=S)NC(=O)O | NC[N]C(=S)NC(=O)O + [H] | 104.2 |
| methoxycarbonyl | COC(=O)NC(=S)NCN | COC(=O)NC(=S)[N]CN + [H] | 104.4 |

| substituent | molecule | product | bond dissociation enthalpy (kcal/mol) |
| --- | --- | --- | --- |
| isopropenyl | C=C(C)CC(=O)COC(F)(F)F | C=C(C)C[C]=O + [CH2]OC(F)(F)F | 81.5 |
| H | CC(=O)COC(F)(F)F | C[C]=O + [CH2]OC(F)(F)F | 81.6 |
| fluoromethyl | O=C(CCF)COC(F)(F)F | O=[C]CCF + [CH2]OC(F)(F)F | 82.1 |
| acetoxy | CC(=O)OCC(=O)COC(F)(F)F | CC(=O)OC[C]=O + [CH2]OC(F)(F)F | 82.2 |
| hydroxy | O=C(CO)COC(F)(F)F | O=[C]CO + [CH2]OC(F)(F)F | 83.6 |
| methylsulfonyl | CS(=O)(=O)CC(=O)COC(F)(F)F | CS(=O)(=O)C[C]=O + [CH2]OC(F)(F)F | 84.1 |